Conformers (computed, gas phase, atoms numbered as in the SMILES, hydrogens last, machine-learned potential, ±0.4 kJ/mol):

**O=C(OCNS(=O)(=O)[C@H]1CC[C@H]2OCC[C@H]2C1)c1nnns1**

conformer	shape	relative energy (kJ/mol)
1	O1-C2-O3-C4 -4°; C2-O3-C4-N5 -180°; O3-C4-N5-S6 76°; C4-N5-S6-O7 173°; N5-S6-C9-C10 180°; S6 on C9 equatorial; O13 on C12 axial; C15 on C16 equatorial	0.0
2	O1-C2-O3-C4 -7°; C2-O3-C4-N5 -68°; O3-C4-N5-S6 -99°; C4-N5-S6-O7 -16°; N5-S6-C9-C10 172°; S6 on C9 equatorial; O13 on C12 axial; C15 on C16 equatorial	1.0
3	O1-C2-O3-C4 -11°; C2-O3-C4-N5 -125°; O3-C4-N5-S6 72°; C4-N5-S6-O7 -7°; N5-S6-C9-C10 176°; S6 on C9 equatorial; O13 on C12 axial; C15 on C16 equatorial	12.3
4	O1-C2-O3-C4 -10°; C2-O3-C4-N5 -123°; O3-C4-N5-S6 73°; C4-N5-S6-O7 -9°; N5-S6-C9-C10 -62°	24.7
5	O1-C2-O3-C4 -16°; C2-O3-C4-N5 -122°; O3-C4-N5-S6 68°; C4-N5-S6-O7 -22°; N5-S6-C9-C10 64°	27.0

**O=C(OCNS(=O)(=O)[C@H]1CC[C@H]2OCC[C@@H]2C1)c1nnns1**

conformer	shape	relative energy (kJ/mol)
1	O1-C2-O3-C4 6°; C2-O3-C4-N5 69°; O3-C4-N5-S6 77°; C4-N5-S6-O7 43°; N5-S6-C9-C10 173°; S6 on C9 axial; O13 on C12 equatorial; C15 on C16 equatorial	0.0
2	O1-C2-O3-C4 6°; C2-O3-C4-N5 176°; O3-C4-N5-S6 -76°; C4-N5-S6-O7 -170°; N5-S6-C9-C10 61°; S6 on C9 axial; O13 on C12 equatorial; C15 on C16 equatorial	6.8
3	O1-C2-O3-C4 1°; C2-O3-C4-N5 -66°; O3-C4-N5-S6 -74°; C4-N5-S6-O7 -4°; N5-S6-C9-C10 173°; S6 on C9 axial; O13 on C12 equatorial; C15 on C16 equatorial	11.7
4	O1-C2-O3-C4 -12°; C2-O3-C4-N5 -123°; O3-C4-N5-S6 73°; C4-N5-S6-O7 -147°; N5-S6-C9-C10 65°; S6 on C9 axial; O13 on C12 equatorial; C15 on C16 equatorial	14.4
5	O1-C2-O3-C4 -11°; C2-O3-C4-N5 -123°; O3-C4-N5-S6 72°; C4-N5-S6-O7 -10°; N5-S6-C9-C10 177°; S6 on C9 axial; O13 on C12 equatorial; C15 on C16 equatorial	14.5

**O=C(OCNS(=O)(=O)[C@H]1CC[C@@H]2OCC[C@H]2C1)c1nnns1**

conformer	shape	relative energy (kJ/mol)
1	O1-C2-O3-C4 -6°; C2-O3-C4-N5 -70°; O3-C4-N5-S6 -75°; C4-N5-S6-O7 -171°; N5-S6-C9-C10 61°; S6 on C9 equatorial; O13 on C12 equatorial; C15 on C16 equatorial	0.0
2	O1-C2-O3-C4 -2°; C2-O3-C4-N5 178°; O3-C4-N5-S6 78°; C4-N5-S6-O7 175°; N5-S6-C9-C10 180°; S6 on C9 equatorial; O13 on C12 equatorial; C15 on C16 equatorial	5.2
3	O1-C2-O3-C4 -7°; C2-O3-C4-N5 -67°; O3-C4-N5-S6 -98°; C4-N5-S6-O7 -21°; N5-S6-C9-C10 167°; S6 on C9 equatorial; O13 on C12 equatorial; C15 on C16 equatorial	6.8
4	O1-C2-O3-C4 0°; C2-O3-C4-N5 66°; O3-C4-N5-S6 72°; C4-N5-S6-O7 -119°; N5-S6-C9-C10 60°; S6 on C9 equatorial; O13 on C12 equatorial; C15 on C16 equatorial	12.9

**O=C(OCNS(=O)(=O)[C@H]1CC[C@@H]2OCC[C@@H]2C1)c1nnns1**

conformer	shape	relative energy (kJ/mol)
1	O1-C2-O3-C4 8°; C2-O3-C4-N5 180°; O3-C4-N5-S6 -72°; C4-N5-S6-O7 -44°; N5-S6-C9-C10 60°	0.0
2	O1-C2-O3-C4 0°; C2-O3-C4-N5 -176°; O3-C4-N5-S6 -90°; C4-N5-S6-O7 -36°; N5-S6-C9-C10 -80°	3.2
3	O1-C2-O3-C4 -4°; C2-O3-C4-N5 -178°; O3-C4-N5-S6 102°; C4-N5-S6-O7 145°; N5-S6-C9-C10 64°; S6 on C9 equatorial; O13 on C12 equatorial; C15 on C16 axial	6.4
4	O1-C2-O3-C4 -2°; C2-O3-C4-N5 180°; O3-C4-N5-S6 101°; C4-N5-S6-O7 152°; N5-S6-C9-C10 -54°; S6 on C9 equatorial; O13 on C12 equatorial; C15 on C16 axial	11.2
5	O1-C2-O3-C4 0°; C2-O3-C4-N5 176°; O3-C4-N5-S6 108°; C4-N5-S6-O7 5°; N5-S6-C9-C10 -67°	13.7